# Computed proton affinities (gas phase, 298.15 K, machine-learned potential, ±0.5 kcal/mol)

## CC(C)c1cc(CO)on1

ion formed	atom	proton affinity (kcal/mol)
CC(C)c1cc(CO)o[nH+]1	N	215.6
CC(C)c1cc(C[OH2+])on1	O	184.0

## CC(C)c1cc(Cl)no1

ion formed	atom	proton affinity (kcal/mol)
CC(C)c1cc(Cl)[nH+]o1	N	206.1

## CC(C)c1cc(Cl)on1

ion formed	atom	proton affinity (kcal/mol)
CC(C)c1cc(Cl)o[nH+]1	N	207.6

## CC(C)c1cc(N(C)C)on1

ion formed	atom	proton affinity (kcal/mol)
CC(C)c1cc(N(C)C)o[nH+]1	N	226.7
CC(C)c1cc([NH+](C)C)on1	N	210.7

## CC(C)c1cc(N)no1

ion formed	atom	proton affinity (kcal/mol)
CC(C)c1cc(N)[nH+]o1	N	219.8
CC(C)c1cc([NH3+])no1	N	202.5

## CC(C)c1cc(O)on1

ion formed	atom	proton affinity (kcal/mol)
CC(C)c1cc(O)o[nH+]1	N	213.1
CC(C)c1cc([OH2+])on1	O	159.5

## CC(C)c1cc(S(C)(=O)=O)no1

ion formed	atom	proton affinity (kcal/mol)
CC(C)c1cc(S(C)(=O)=O)[nH+]o1	N	203.0
CC(C)c1cc(S(C)(=O)=[OH+])no1	O	193.1

## CC(C)c1cc(S)no1

ion formed	atom	proton affinity (kcal/mol)
CC(C)c1cc(S)[nH+]o1	N	211.0
CC(C)c1cc([SH2+])no1	S	180.3